## Electron affinities of radicals, computed (isolated molecules, 298.15 K, from a machine-learned potential, ±0.5 kcal/mol)

radical: anion | electron affinity (kcal/mol)
CC(=O)C1N[C](S(C)(=O)=O)Cc2nc(CCO)[nH]c21: CC(=O)C1N[C-](S(C)(=O)=O)Cc2nc(CCO)[nH]c21 | 41.5
CO[CH]C(=O)N(C)CS(C)(=O)=O: CO[CH-]C(=O)N(C)CS(C)(=O)=O | 44.5
[CH2]C(=O)NCOC(=O)CSC: [CH2-]C(=O)NCOC(=O)CSC | 47.2
C=CC1CCC(O)[C](C(C)=O)C1: C=CC1CCC(O)[C-](C(C)=O)C1 | 48.4
CS[CH]C(=O)OCNC(C)=O: CS[CH-]C(=O)OCNC(C)=O | 48.8
COCC(=O)N(C)[CH]S(C)(=O)=O: COCC(=O)N(C)[CH-]S(C)(=O)=O | 50.2
CC(=O)[C]1NC(S(C)(=O)=O)Cc2nc(CCO)[nH]c21: CC(=O)[C-]1NC(S(C)(=O)=O)Cc2nc(CCO)[nH]c21 | 50.4
[S]c1ccc(C2CC2)s1: [S-]c1ccc(C2CC2)s1 | 50.8
[CH2]C(=O)C1CC(C=C)CCC1O: C=CC1CCC(O)C(C([CH2-])=O)C1 | 56.5
C=CC1CCC([O])C(C(C)=O)C1: C=CC1CCC([O-])C(C(C)=O)C1 | 58.4
[CH2]S(=O)(=O)CN(C)C(=O)COC: [CH2-]S(=O)(=O)CN(C)C(=O)COC | 59.3
CC(=O)C1[N]C(S(C)(=O)=O)Cc2nc(CCO)[nH]c21: CC(=O)C1[N-]C(S(C)(=O)=O)Cc2nc(CCO)[nH]c21 | 59.3
[CH2]S(=O)(=O)C1Cc2nc(CCO)[nH]c2C(C(C)=O)N1: [CH2-]S(=O)(=O)C1Cc2nc(CCO)[nH]c2C(C(C)=O)N1 | 60.7
[CH2]C(=O)C1NC(S(C)(=O)=O)Cc2nc(CCO)[nH]c21: [CH2-]C(=O)C1NC(S(C)(=O)=O)Cc2nc(CCO)[nH]c21 | 67.6
CSCC(=O)OC[N]C(C)=O: CSCC(=O)OC[N-]C(C)=O | 72.6
CC(=O)C1NC(S(C)(=O)=O)CC2=C1[N]C(CCO)=N2: CC(=O)C1NC(S(C)(=O)=O)Cc2nc(CCO)[n-]c21 | 73.2
C=CN=CC=CC([NH])=O: C=CN=CC=CC([NH-])=O | 75.2